**Conformers (computed, isolated molecules, atoms numbered as in the SMILES, hydrogens last, ±0.004 eV)**

NC[C@@H](Br)[C@@H](C(=O)O)c1ccnc(C=O)c1

conformer: shape | energy above the lowest (eV)
- 1: H17-N1-C2-C3 73°; N1-C2-C3-Br4 -68°; C2-C3-C5-C6 60°; C3-C5-C6-O7 27°; C5-C6-O8-H23 -177° | 0.000
- 2: H17-N1-C2-C3 -84°; N1-C2-C3-Br4 176°; C2-C3-C5-C6 175°; C3-C5-C6-O7 130°; C5-C6-O8-H23 -180° | 0.030
- 3: H17-N1-C2-C3 62°; N1-C2-C3-Br4 63°; C2-C3-C5-C6 64°; C3-C5-C6-O7 33°; C5-C6-O8-H23 -177° | 0.045
- 4: H17-N1-C2-C3 -70°; N1-C2-C3-Br4 -173°; C2-C3-C5-C6 75°; C3-C5-C6-O7 39°; C5-C6-O8-H23 -176° | 0.051
- 5: H17-N1-C2-C3 160°; N1-C2-C3-Br4 177°; C2-C3-C5-C6 166°; C3-C5-C6-O7 -19°; C5-C6-O8-H23 176° | 0.056

NC[C@@H](Br)[C@H](C(=O)O)c1ccnc(C=O)c1

- 1: H17-N1-C2-C3 -173°; N1-C2-C3-Br4 -68°; C2-C3-C5-C6 -179°; C3-C5-C6-O7 136°; C5-C6-O8-H23 -179° | 0.000
- 2: H17-N1-C2-C3 -58°; N1-C2-C3-Br4 61°; C2-C3-C5-C6 179°; C3-C5-C6-O7 -45°; C5-C6-O8-H23 178° | 0.021
- 3: H17-N1-C2-C3 54°; N1-C2-C3-Br4 -65°; C2-C3-C5-C6 -179°; C3-C5-C6-O7 134°; C5-C6-O8-H23 -179° | 0.071
- 4: H17-N1-C2-C3 -58°; N1-C2-C3-Br4 61°; C2-C3-C5-C6 -175°; C3-C5-C6-O7 133°; C5-C6-O8-H23 -180° | 0.079
- 5: H17-N1-C2-C3 62°; N1-C2-C3-Br4 160°; C2-C3-C5-C6 179°; C3-C5-C6-O7 -47°; C5-C6-O8-H23 178° | 0.104

C[Si](C)(C)[C@@H](O)/C=C/[C@@H]1CO1

- 1: C1-Si2-C5-O6 -179°; Si2-C5-O6-H22 177°; Si2-C5-C7-C8 -104°; C7-C8-C9-C10 -154° | 0.000
- 2: C1-Si2-C5-O6 175°; Si2-C5-O6-H22 174°; Si2-C5-C7-C8 110°; C7-C8-C9-C10 69° | 0.062
- 3: C1-Si2-C5-O6 -176°; Si2-C5-O6-H22 59°; Si2-C5-C7-C8 -118°; C7-C8-C9-C10 67° | 0.091

C[Si](C)(C)[C@@H](O)/C=C\[C@H]1CO1

- 1: C1-Si2-C5-O6 60°; Si2-C5-O6-H22 178°; Si2-C5-C7-C8 -91°; C7-C8-C9-C10 151° | 0.000
- 2: C1-Si2-C5-O6 63°; Si2-C5-O6-H22 -175°; Si2-C5-C7-C8 106°; C7-C8-C9-C10 -94° | 0.035
- 3: C1-Si2-C5-O6 59°; Si2-C5-O6-H22 173°; Si2-C5-C7-C8 -112°; C7-C8-C9-C10 -138°; hydrogen bond O6-H···O11 2.06 Å | 0.043
- 4: C1-Si2-C5-O6 174°; Si2-C5-O6-H22 178°; Si2-C5-C7-C8 100°; C7-C8-C9-C10 67° | 0.064

C[C@@H](C[S@@](C)=O)OC(=O)C[Si](C)(C)C

- 1: C1-C2-C3-S4 -85°; C2-C3-S4-C5 -75°; C1-C2-O7-C8 160°; C2-O7-C8-O9 1°; O7-C8-C10-Si11 87° | 0.000
- 2: C1-C2-C3-S4 -157°; C2-C3-S4-C5 -177°; C1-C2-O7-C8 94°; C2-O7-C8-O9 2°; O7-C8-C10-Si11 -82° | 0.028
- 3: C1-C2-C3-S4 -66°; C2-C3-S4-C5 -172°; C1-C2-O7-C8 83°; C2-O7-C8-O9 -1°; O7-C8-C10-Si11 -90° | 0.044
- 4: C1-C2-C3-S4 58°; C2-C3-S4-C5 171°; C1-C2-O7-C8 82°; C2-O7-C8-O9 3°; O7-C8-C10-Si11 93° | 0.050
- 5: C1-C2-C3-S4 -67°; C2-C3-S4-C5 -175°; C1-C2-O7-C8 79°; C2-O7-C8-O9 1°; O7-C8-C10-Si11 79° | 0.052

NCC[C@@H](Br)CCl

- 1: H8-N1-C2-C3 72°; N1-C2-C3-C4 60°; C2-C3-C4-Br5 69°; C3-C4-C6-Cl7 67° | 0.000
- 2: H8-N1-C2-C3 173°; N1-C2-C3-C4 176°; C2-C3-C4-Br5 66°; C3-C4-C6-Cl7 67° | 0.048
- 3: H8-N1-C2-C3 63°; N1-C2-C3-C4 178°; C2-C3-C4-Br5 69°; C3-C4-C6-Cl7 68° | 0.056
- 4: H8-N1-C2-C3 -166°; N1-C2-C3-C4 62°; C2-C3-C4-Br5 69°; C3-C4-C6-Cl7 -55° | 0.056
- 5: H8-N1-C2-C3 68°; N1-C2-C3-C4 176°; C2-C3-C4-Br5 -68°; C3-C4-C6-Cl7 60° | 0.073